Reaction thermochemistry (computed, isolated molecules, 298.15 K, machine-learned potential, ±4 kJ/mol):

| reaction | type | reaction enthalpy (kJ/mol) |
| --- | --- | --- |
| CCc1c(F)cnc([N+](=O)[O-])c1SC + nitric acid, O[N+](=O)[O-] = CCc1c(F)c([N+](=O)[O-])nc([N+](=O)[O-])c1SC + water, O | nitration of the aromatic ring with nitric acid | -84.3 |
| CCc1c(F)cnc([N+](=O)[O-])c1SC + chlorine, ClCl = CCc1c(F)c(Cl)nc([N+](=O)[O-])c1SC + hydrogen chloride, Cl | chlorination of the aromatic ring | -115.3 |
| CCc1c(F)cnc([N+](=O)[O-])c1SC + 3 hydrogen, [H][H] = CCc1c(F)cnc(N)c1SC + 2 water, O | reduction of the nitro group with hydrogen | -508.5 |
| CCc1c(F)cnc([N+](=O)[O-])c1SC + methane, C = ethane, CC + CSc1c([N+](=O)[O-])ncc(F)c1C | exchange of groups with methane | 12.8 |
| CCc1c(F)cnc([N+](=O)[O-])c1SC + chlorine, ClCl = CSc1c([N+](=O)[O-])ncc(F)c1C(C)Cl + hydrogen chloride, Cl | chlorination of a saturated carbon | -111.3 |
| CCc1c(F)cnc([N+](=O)[O-])c1SC + hydrogen peroxide, OO = CCc1c(F)cnc([N+](=O)[O-])c1S(C)=O + water, O | oxidation of the sulfur atom with hydrogen peroxide | -201.9 |
| CCc1c(F)cnc([N+](=O)[O-])c1SC + chlorine, ClCl = CCc1c(F)cnc([N+](=O)[O-])c1SCCl + hydrogen chloride, Cl | chlorination of a saturated carbon | -113.1 |
| CCc1c(NOC(N)=O)sc(C#N)c1OCO + water, O = CCc1c(NOC(=O)O)sc(C#N)c1OCO + ammonia, N | hydrolysis of the C(=O)-N bond | 32.3 |
| CCc1c(NOC(N)=O)sc(C#N)c1OCO + methane, C = ethane, CC + Cc1c(NOC(N)=O)sc(C#N)c1OCO | exchange of groups with methane | 19.0 |
| CCc1c(NOC(N)=O)sc(C#N)c1OCO = CCc1c(NOC(N)=O)sc(C#N)c1OC=O + hydrogen, [H][H] | loss of hydrogen from the alcohol | 43.4 |
| CCc1c(NOC(N)=O)sc(C#N)c1OCO + water, O = CCc1c(NOC(N)=O)sc(C(N)=O)c1OCO | addition of water to the C≡N bond | -81.0 |
| CCc1c(OC(F)(F)F)ccc(C(CF)CCl)c1Br + nitric acid, O[N+](=O)[O-] = CCc1c(OC(F)(F)F)cc([N+](=O)[O-])c(C(CF)CCl)c1Br + water, O | nitration of the aromatic ring with nitric acid | -89.2 |
| CCc1c(OC(F)(F)F)ccc(C(CF)CCl)c1Br + chlorine, ClCl = CCc1c(Br)c(C(CF)CCl)cc(Cl)c1OC(F)(F)F + hydrogen chloride, Cl | chlorination of the aromatic ring | -106.6 |
| CCc1c(OC(F)(F)F)ccc(C(CF)CCl)c1Br + chlorine, ClCl = CCc1c(OC(F)(F)F)ccc(C(CCl)C(F)Cl)c1Br + hydrogen chloride, Cl | chlorination of a saturated carbon | -126.5 |
| CCc1c(OC(F)(F)F)ccc(C(CF)CCl)c1Br + chlorine, ClCl = CCc1c(OC(F)(F)F)cc(Cl)c(C(CF)CCl)c1Br + hydrogen chloride, Cl | chlorination of the aromatic ring | -101.0 |
| CCc1c(OC(F)(F)F)ccc(C(CF)CCl)c1Br + chlorine, ClCl = CC(Cl)c1c(OC(F)(F)F)ccc(C(CF)CCl)c1Br + hydrogen chloride, Cl | chlorination of a saturated carbon | -104.3 |
| CCc1c(OC(F)(F)F)ccc(C(CF)CCl)c1Br + methane, C = CCF + CCc1c(OC(F)(F)F)ccc(CCCl)c1Br | exchange of groups with methane | 5.6 |
| CCc1c(OC(F)(F)F)ccc(C(CF)CCl)c1Br + water, O = CCc1c(OC(F)(F)F)ccc(C(CO)CF)c1Br + hydrogen chloride, Cl | exchange of chlorine for hydroxyl | 25.0 |
| CCc1c(OC(F)(F)F)ccc(C(CF)CCl)c1Br = C=C(CF)c1ccc(OC(F)(F)F)c(CC)c1Br + hydrogen chloride, Cl | loss of hydrogen chloride | 56.6 |